# Conformers of O=C(CCc1ccccc1)OCO (calculated, isolated molecules, atoms numbered as in the SMILES, hydrogens last, ±0.1 kcal/mol)

{"conformer": "1", "shape": "O1-C2-C3-C4 39°; C2-C3-C4-C5 67°; C3-C4-C5-C6 -96°; O1-C2-O11-C12 -2°; C2-O11-C12-O13 68°; hydrogen bond O13-H···O1 2.20 Å", "energy_above_the_lowest_kcal_per_mol": 0.00}
{"conformer": "2", "shape": "O1-C2-C3-C4 -40°; C2-C3-C4-C5 -68°; C3-C4-C5-C6 92°; O1-C2-O11-C12 2°; C2-O11-C12-O13 -68°; hydrogen bond O13-H···O1 2.20 Å", "energy_above_the_lowest_kcal_per_mol": 0.03}
{"conformer": "3", "shape": "O1-C2-C3-C4 -29°; C2-C3-C4-C5 -70°; C3-C4-C5-C6 97°; O1-C2-O11-C12 -3°; C2-O11-C12-O13 68°; hydrogen bond O13-H···O1 2.19 Å", "energy_above_the_lowest_kcal_per_mol": 0.18}
{"conformer": "4", "shape": "O1-C2-C3-C4 -1°; C2-C3-C4-C5 -179°; C3-C4-C5-C6 94°; O1-C2-O11-C12 -1°; C2-O11-C12-O13 67°; hydrogen bond O13-H···O1 2.20 Å", "energy_above_the_lowest_kcal_per_mol": 0.46}
{"conformer": "5", "shape": "O1-C2-C3-C4 -133°; C2-C3-C4-C5 58°; C3-C4-C5-C6 74°; O1-C2-O11-C12 3°; C2-O11-C12-O13 -69°; hydrogen bond O13-H···O1 2.20 Å", "energy_above_the_lowest_kcal_per_mol": 0.62}